Conformers, computed (isolated molecules, atoms numbered as in the SMILES, hydrogens last, ±0.004 eV):

C[C@H](c1ccc2nn[nH]c2c1)c1ncccn1:

conformer: shape | ΔE (eV)
1: C1-C2-C3-C4 -58°; C1-C2-C12-N13 -142° | 0.000
2: C1-C2-C3-C4 125°; C1-C2-C12-N13 -132° | 0.007

CC(=O)N[C@H]1C[C@H]1O:

1: C1-C2-N4-C5 -175°; C2-N4-C5-C6 -126°; C6-C7-O8-H17 131°; hydrogen bond O8-H···O3 1.97 Å | 0.000
2: C1-C2-N4-C5 -177°; C2-N4-C5-C6 -125°; C6-C7-O8-H17 131°; hydrogen bond O8-H···O3 1.96 Å | 0.001
3: C1-C2-N4-C5 179°; C2-N4-C5-C6 100°; C6-C7-O8-H17 -71° | 0.119
4: C1-C2-N4-C5 -176°; C2-N4-C5-C6 90°; C6-C7-O8-H17 -68° | 0.121

CC(=O)N[C@H]1C[C@@H]1O:

1: C1-C2-N4-C5 -175°; C2-N4-C5-C6 -140°; C6-C7-O8-H17 -145° | 0.000
2: C1-C2-N4-C5 174°; C2-N4-C5-C6 70°; C6-C7-O8-H17 70° | 0.086
3: C1-C2-N4-C5 9°; C2-N4-C5-C6 -149°; C6-C7-O8-H17 72° | 0.091
4: C1-C2-N4-C5 -10°; C2-N4-C5-C6 78°; C6-C7-O8-H17 73° | 0.115
5: C1-C2-N4-C5 178°; C2-N4-C5-C6 -39°; C6-C7-O8-H17 78° | 0.141

O=S(=O)(Nc1nnno1)c1ccccc1:

1: O1-S2-N4-C5 -45°; S2-N4-C5-N6 -8°; O1-S2-C10-C11 22° | 0.000
2: O1-S2-N4-C5 -50°; S2-N4-C5-N6 -2°; O1-S2-C10-C11 -159° | 0.000
3: O1-S2-N4-C5 -50°; S2-N4-C5-N6 -171°; O1-S2-C10-C11 -160° | 0.000

CC(C)CN(C)C(=O)CC(F)(F)F:

1: C1-C2-C4-N5 180°; C2-C4-N5-C6 69°; C4-N5-C7-O8 -3°; N5-C7-C9-C10 -88°; C7-C9-C10-F11 65° | 0.000
2: C1-C2-C4-N5 60°; C2-C4-N5-C6 66°; C4-N5-C7-O8 170°; N5-C7-C9-C10 -83°; C7-C9-C10-F11 -174° | 0.004
3: C1-C2-C4-N5 -62°; C2-C4-N5-C6 -82°; C4-N5-C7-O8 -5°; N5-C7-C9-C10 -86°; C7-C9-C10-F11 -56° | 0.022
4: C1-C2-C4-N5 -61°; C2-C4-N5-C6 -66°; C4-N5-C7-O8 -172°; N5-C7-C9-C10 177°; C7-C9-C10-F11 -61° | 0.036
5: C1-C2-C4-N5 60°; C2-C4-N5-C6 82°; C4-N5-C7-O8 5°; N5-C7-C9-C10 177°; C7-C9-C10-F11 -61° | 0.054

C/N=C(\C[S@](C)=O)c1ccco1:

1: N2-C3-C4-S5 81°; C3-C4-S5-C6 53°; N2-C3-C8-C9 -8° | 0.000
2: N2-C3-C4-S5 -79°; C3-C4-S5-C6 -66°; N2-C3-C8-C9 8° | 0.020
3: N2-C3-C4-S5 -95°; C3-C4-S5-C6 -175°; N2-C3-C8-C9 3° | 0.044
4: N2-C3-C4-S5 106°; C3-C4-S5-C6 -66°; N2-C3-C8-C9 -6° | 0.053
5: N2-C3-C4-S5 84°; C3-C4-S5-C6 178°; N2-C3-C8-C9 -7° | 0.119